Bond dissociation enthalpy by substituent (computed, isolated molecules, 298.15 K, from a machine-learned potential, ±0.6 kcal/mol)

| substituent | molecule | product | bond dissociation enthalpy (kcal/mol) |
| --- | --- | --- | --- |
| cyclobutyl | COCC(c1ccccc1)C1CCC1 | COCC(c1c[c]ccc1)C1CCC1 + [H] | 112.3 |
| 4-methoxyphenyl | COCC(c1ccccc1)c1ccc(OC)cc1 | COCC(c1c[c]ccc1)c1ccc(OC)cc1 + [H] | 112.4 |
| dihydroxyboryl | COCC(B(O)O)c1ccccc1 | COCC(B(O)O)c1c[c]ccc1 + [H] | 112.5 |
| methyl | COCC(C)c1ccccc1 | COCC(C)c1c[c]ccc1 + [H] | 112.5 |
| H | COCCc1ccccc1 | COCCc1c[c]ccc1 + [H] | 112.5 |
| 4-pyridyl | COCC(c1ccccc1)c1ccncc1 | COCC(c1c[c]ccc1)c1ccncc1 + [H] | 112.6 |
| acetoxy | COCC(OC(C)=O)c1ccccc1 | COCC(OC(C)=O)c1c[c]ccc1 + [H] | 112.8 |